Calculated bonds broken and formed (gas phase, 298.15 K, bond dissociation enthalpies in kcal/mol, from a machine-learned potential, ±0.5 kcal/mol)

N#CC(=O)CCC(=O)O + hydrogen bromide (Br) → O=C(O)CCC(=O)Br + hydrogen cyanide (C#N)
Broken: C-C in N#CC(=O)CCC(=O)O 106.3, Br-H in hydrogen bromide (Br) 87.2
Formed: C-Br in O=C(O)CCC(=O)Br 70.0, C-H in hydrogen cyanide (C#N) 126.3
ΔH = 193.5 - 196.3 = -2.8 kcal/mol